Binding of pairs of molecules (computed, isolated molecules, best geometry found, against the relaxed molecules far apart, machine-learned potential, ±0.4 kJ/mol)

| pair | interaction energy (kJ/mol) |
| --- | --- |
| CO (methanol) with S=C=S (carbon disulfide) | -8.8 |
| C[C@@H](O)[C@@H](O)S with N#Cc1ccccc1 (benzonitrile) | -9.6 |
| c1ccsc1 (thiophene) with [SiH4] | -10.1 |
| C=CCOC=O with COC (dimethyl ether) | -16.5 |
| COC (dimethyl ether) with CSSC (dimethyl disulfide) | -17.3 |
| c1cc[nH]c1 (pyrrole) with c1ccoc1 (furan) | -17.6 |
| O=C([SiH3])C(=O)S with Br (hydrogen bromide) | -17.9 |
| C=C[C@@H](F)C=O with C=O (formaldehyde) | -18.6 |
| C=O (formaldehyde) with C1CCOC1 (tetrahydrofuran) | -20.5 |
| O=C(O)CO[SiH3] with Oc1ccccc1 (phenol) | -40.8 |
| COCCBBr with OC=O | -43.1 |
| O=C(O)CO with CC(N)=O (acetamide) | -72.5 |